**Tautomeric equilibria (computed, isolated molecules, 298.15 K, from a machine-learned potential, ±0.3 kcal/mol)**

tautomer A: tautomer B; ΔH (A to B) (kcal/mol); ΔG (A to B) (kcal/mol)
CC(C)(C)C=C[N+](=O)[O-]: CC(C)(C)C=C=[N+]([O-])O; 37.2; 36.4
CC(C)C=CS: CC(C)CC=S; 0.9; 1.5